# Bond dissociation enthalpies, calculated (gas phase, 298.15 K, some bonds left out, ±1.9 kJ/mol)

## CC(C)CNCN(C)C

{"bond": "C-H", "radicals_formed": "[CH2]C(C)CNCN(C)C + hydrogen atom, [H]", "bond_dissociation_enthalpy_kj_per_mol": 423}
{"bond": "C-H", "radicals_formed": "C[C](C)CNCN(C)C + hydrogen atom, [H]", "bond_dissociation_enthalpy_kj_per_mol": 404}
{"bond": "N-H", "radicals_formed": "CC(C)C[N]CN(C)C + hydrogen atom, [H]", "bond_dissociation_enthalpy_kj_per_mol": 391}
{"bond": "C-H", "radicals_formed": "[CH2]N(C)CNCC(C)C + hydrogen atom, [H]", "bond_dissociation_enthalpy_kj_per_mol": 386}
{"bond": "C-H", "radicals_formed": "CC(C)[CH]NCN(C)C + hydrogen atom, [H]", "bond_dissociation_enthalpy_kj_per_mol": 384}
{"bond": "C-H", "radicals_formed": "CC(C)CN[CH]N(C)C + hydrogen atom, [H]", "bond_dissociation_enthalpy_kj_per_mol": 382}
{"bond": "C-C", "radicals_formed": "methyl radical, [CH3] + C[CH]CNCN(C)C", "bond_dissociation_enthalpy_kj_per_mol": 369}
{"bond": "C-N", "radicals_formed": "[CH2]C(C)C + CN(C)C[NH]", "bond_dissociation_enthalpy_kj_per_mol": 346}
{"bond": "C-C", "radicals_formed": "isopropyl radical, C[CH]C + [CH2]NCN(C)C", "bond_dissociation_enthalpy_kj_per_mol": 335}
{"bond": "C-N", "radicals_formed": "C[N]CNCC(C)C + methyl radical, [CH3]", "bond_dissociation_enthalpy_kj_per_mol": 326}
{"bond": "C-N", "radicals_formed": "CC(C)C[NH] + [CH2]N(C)C", "bond_dissociation_enthalpy_kj_per_mol": 318}
{"bond": "C-N", "radicals_formed": "[CH2]NCC(C)C + C[N]C", "bond_dissociation_enthalpy_kj_per_mol": 308}

## CC(C)CNCS

{"bond": "C-H", "radicals_formed": "[CH2]C(C)CNCS + hydrogen atom, [H]", "bond_dissociation_enthalpy_kj_per_mol": 425}
{"bond": "C-H", "radicals_formed": "C[C](C)CNCS + hydrogen atom, [H]", "bond_dissociation_enthalpy_kj_per_mol": 405}
{"bond": "N-H", "radicals_formed": "CC(C)C[N]CS + hydrogen atom, [H]", "bond_dissociation_enthalpy_kj_per_mol": 398}
{"bond": "C-H", "radicals_formed": "CC(C)[CH]NCS + hydrogen atom, [H]", "bond_dissociation_enthalpy_kj_per_mol": 386}
{"bond": "C-H", "radicals_formed": "CC(C)CN[CH]S + hydrogen atom, [H]", "bond_dissociation_enthalpy_kj_per_mol": 377}
{"bond": "C-C", "radicals_formed": "methyl radical, [CH3] + C[CH]CNCS", "bond_dissociation_enthalpy_kj_per_mol": 371}
{"bond": "S-H", "radicals_formed": "CC(C)CNC[S] + hydrogen atom, [H]", "bond_dissociation_enthalpy_kj_per_mol": 364}
{"bond": "C-N", "radicals_formed": "[CH2]C(C)C + [NH]CS", "bond_dissociation_enthalpy_kj_per_mol": 352}
{"bond": "C-C", "radicals_formed": "isopropyl radical, C[CH]C + [CH2]NCS", "bond_dissociation_enthalpy_kj_per_mol": 338}
{"bond": "C-N", "radicals_formed": "CC(C)C[NH] + [CH2]S", "bond_dissociation_enthalpy_kj_per_mol": 326}
{"bond": "C-S", "radicals_formed": "[CH2]NCC(C)C + sulfanyl radical, [SH]", "bond_dissociation_enthalpy_kj_per_mol": 287}

## CCCNC

{"bond": "C-H", "radicals_formed": "[CH2]CCNC + hydrogen atom, [H]", "bond_dissociation_enthalpy_kj_per_mol": 422}
{"bond": "C-H", "radicals_formed": "C[CH]CNC + hydrogen atom, [H]", "bond_dissociation_enthalpy_kj_per_mol": 413}
{"bond": "N-H", "radicals_formed": "CCC[N]C + hydrogen atom, [H]", "bond_dissociation_enthalpy_kj_per_mol": 391}
{"bond": "C-H", "radicals_formed": "[CH2]NCCC + hydrogen atom, [H]", "bond_dissociation_enthalpy_kj_per_mol": 387}
{"bond": "C-H", "radicals_formed": "CC[CH]NC + hydrogen atom, [H]", "bond_dissociation_enthalpy_kj_per_mol": 384}
{"bond": "C-C", "radicals_formed": "methyl radical, [CH3] + [CH2]CNC", "bond_dissociation_enthalpy_kj_per_mol": 374}
{"bond": "C-N", "radicals_formed": "[CH2]CC + C[NH]", "bond_dissociation_enthalpy_kj_per_mol": 344}
{"bond": "C-N", "radicals_formed": "CCC[NH] + methyl radical, [CH3]", "bond_dissociation_enthalpy_kj_per_mol": 339}
{"bond": "C-C", "radicals_formed": "ethyl radical, [CH2]C + [CH2]NC", "bond_dissociation_enthalpy_kj_per_mol": 339}

## CCCNCBr

{"bond": "C-H", "radicals_formed": "[CH2]CCNCBr + hydrogen atom, [H]", "bond_dissociation_enthalpy_kj_per_mol": 422}
{"bond": "N-H", "radicals_formed": "CCC[N]CBr + hydrogen atom, [H]", "bond_dissociation_enthalpy_kj_per_mol": 415}
{"bond": "C-H", "radicals_formed": "C[CH]CNCBr + hydrogen atom, [H]", "bond_dissociation_enthalpy_kj_per_mol": 413}
{"bond": "C-H", "radicals_formed": "CCCN[CH]Br + hydrogen atom, [H]", "bond_dissociation_enthalpy_kj_per_mol": 408}
{"bond": "C-H", "radicals_formed": "CC[CH]NCBr + hydrogen atom, [H]", "bond_dissociation_enthalpy_kj_per_mol": 392}
{"bond": "C-C", "radicals_formed": "methyl radical, [CH3] + [CH2]CNCBr", "bond_dissociation_enthalpy_kj_per_mol": 375}
{"bond": "C-N", "radicals_formed": "[CH2]CC + [NH]CBr", "bond_dissociation_enthalpy_kj_per_mol": 368}
{"bond": "C-N", "radicals_formed": "CCC[NH] + [CH2]Br", "bond_dissociation_enthalpy_kj_per_mol": 368}
{"bond": "C-C", "radicals_formed": "ethyl radical, [CH2]C + [CH2]NCBr", "bond_dissociation_enthalpy_kj_per_mol": 348}
{"bond": "C-Br", "radicals_formed": "[CH2]NCCC + bromine atom, [Br]", "bond_dissociation_enthalpy_kj_per_mol": 288}

## CCCNCC

{"bond": "C-H", "radicals_formed": "[CH2]CNCCC + hydrogen atom, [H]", "bond_dissociation_enthalpy_kj_per_mol": 425}
{"bond": "C-H", "radicals_formed": "[CH2]CCNCC + hydrogen atom, [H]", "bond_dissociation_enthalpy_kj_per_mol": 424}
{"bond": "C-H", "radicals_formed": "C[CH]CNCC + hydrogen atom, [H]", "bond_dissociation_enthalpy_kj_per_mol": 414}
{"bond": "N-H", "radicals_formed": "CCC[N]CC + hydrogen atom, [H]", "bond_dissociation_enthalpy_kj_per_mol": 392}
{"bond": "C-H", "radicals_formed": "CC[CH]NCC + hydrogen atom, [H]", "bond_dissociation_enthalpy_kj_per_mol": 388}
{"bond": "C-H", "radicals_formed": "C[CH]NCCC + hydrogen atom, [H]", "bond_dissociation_enthalpy_kj_per_mol": 384}
{"bond": "C-C", "radicals_formed": "methyl radical, [CH3] + [CH2]CNCC", "bond_dissociation_enthalpy_kj_per_mol": 374}
{"bond": "C-N", "radicals_formed": "[CH2]CC + CC[NH]", "bond_dissociation_enthalpy_kj_per_mol": 344}
{"bond": "C-C", "radicals_formed": "[CH2]NCCC + methyl radical, [CH3]", "bond_dissociation_enthalpy_kj_per_mol": 344}
{"bond": "C-N", "radicals_formed": "CCC[NH] + ethyl radical, [CH2]C", "bond_dissociation_enthalpy_kj_per_mol": 343}
{"bond": "C-C", "radicals_formed": "ethyl radical, [CH2]C + [CH2]NCC", "bond_dissociation_enthalpy_kj_per_mol": 339}

## CCCNCC(=O)O

{"bond": "C-O", "radicals_formed": "CCCNC[C]=O + hydroxyl radical, [OH]", "bond_dissociation_enthalpy_kj_per_mol": 455}
{"bond": "C-H", "radicals_formed": "[CH2]CCNCC(=O)O + hydrogen atom, [H]", "bond_dissociation_enthalpy_kj_per_mol": 426}
{"bond": "C-H", "radicals_formed": "C[CH]CNCC(=O)O + hydrogen atom, [H]", "bond_dissociation_enthalpy_kj_per_mol": 414}
{"bond": "N-H", "radicals_formed": "CCC[N]CC(=O)O + hydrogen atom, [H]", "bond_dissociation_enthalpy_kj_per_mol": 396}
{"bond": "C-H", "radicals_formed": "CC[CH]NCC(=O)O + hydrogen atom, [H]", "bond_dissociation_enthalpy_kj_per_mol": 387}
{"bond": "C-C", "radicals_formed": "methyl radical, [CH3] + [CH2]CNCC(=O)O", "bond_dissociation_enthalpy_kj_per_mol": 375}
{"bond": "C-C", "radicals_formed": "[CH2]NCCC + O=[C]O", "bond_dissociation_enthalpy_kj_per_mol": 357}
{"bond": "C-N", "radicals_formed": "[CH2]CC + [NH]CC(=O)O", "bond_dissociation_enthalpy_kj_per_mol": 348}
{"bond": "C-C", "radicals_formed": "ethyl radical, [CH2]C + [CH2]NCC(=O)O", "bond_dissociation_enthalpy_kj_per_mol": 343}
{"bond": "C-N", "radicals_formed": "CCC[NH] + [CH2]C(=O)O", "bond_dissociation_enthalpy_kj_per_mol": 330}
{"bond": "C-H", "radicals_formed": "CCCN[CH]C(=O)O + hydrogen atom, [H]", "bond_dissociation_enthalpy_kj_per_mol": 329}

## CCCNCC(=O)OC

{"bond": "C-H", "radicals_formed": "[CH2]CCNCC(=O)OC + hydrogen atom, [H]", "bond_dissociation_enthalpy_kj_per_mol": 423}
{"bond": "C-O", "radicals_formed": "CCCNC[C]=O + methoxy radical, C[O]", "bond_dissociation_enthalpy_kj_per_mol": 416}
{"bond": "C-H", "radicals_formed": "[CH2]OC(=O)CNCCC + hydrogen atom, [H]", "bond_dissociation_enthalpy_kj_per_mol": 416}
{"bond": "C-H", "radicals_formed": "C[CH]CNCC(=O)OC + hydrogen atom, [H]", "bond_dissociation_enthalpy_kj_per_mol": 413}
{"bond": "N-H", "radicals_formed": "CCC[N]CC(=O)OC + hydrogen atom, [H]", "bond_dissociation_enthalpy_kj_per_mol": 405}
{"bond": "C-H", "radicals_formed": "CC[CH]NCC(=O)OC + hydrogen atom, [H]", "bond_dissociation_enthalpy_kj_per_mol": 385}
{"bond": "C-C", "radicals_formed": "methyl radical, [CH3] + [CH2]CNCC(=O)OC", "bond_dissociation_enthalpy_kj_per_mol": 374}
{"bond": "C-C", "radicals_formed": "[CH2]NCCC + CO[C]=O", "bond_dissociation_enthalpy_kj_per_mol": 360}
{"bond": "C-N", "radicals_formed": "[CH2]CC + COC(=O)C[NH]", "bond_dissociation_enthalpy_kj_per_mol": 347}
{"bond": "C-C", "radicals_formed": "ethyl radical, [CH2]C + [CH2]NCC(=O)OC", "bond_dissociation_enthalpy_kj_per_mol": 341}
{"bond": "C-H", "radicals_formed": "CCCN[CH]C(=O)OC + hydrogen atom, [H]", "bond_dissociation_enthalpy_kj_per_mol": 331}
{"bond": "C-N", "radicals_formed": "CCC[NH] + [CH2]C(=O)OC", "bond_dissociation_enthalpy_kj_per_mol": 329}

## CCCNCC(C)=O

{"bond": "C-H", "radicals_formed": "[CH2]CCNCC(C)=O + hydrogen atom, [H]", "bond_dissociation_enthalpy_kj_per_mol": 421}
{"bond": "C-H", "radicals_formed": "C[CH]CNCC(C)=O + hydrogen atom, [H]", "bond_dissociation_enthalpy_kj_per_mol": 413}
{"bond": "C-H", "radicals_formed": "[CH2]C(=O)CNCCC + hydrogen atom, [H]", "bond_dissociation_enthalpy_kj_per_mol": 403}
{"bond": "N-H", "radicals_formed": "CCC[N]CC(C)=O + hydrogen atom, [H]", "bond_dissociation_enthalpy_kj_per_mol": 397}
{"bond": "C-H", "radicals_formed": "CC[CH]NCC(C)=O + hydrogen atom, [H]", "bond_dissociation_enthalpy_kj_per_mol": 383}
{"bond": "C-C", "radicals_formed": "methyl radical, [CH3] + [CH2]CNCC(C)=O", "bond_dissociation_enthalpy_kj_per_mol": 374}
{"bond": "C-C", "radicals_formed": "CCCNC[C]=O + methyl radical, [CH3]", "bond_dissociation_enthalpy_kj_per_mol": 351}
{"bond": "C-N", "radicals_formed": "[CH2]CC + CC(=O)C[NH]", "bond_dissociation_enthalpy_kj_per_mol": 345}
{"bond": "C-C", "radicals_formed": "ethyl radical, [CH2]C + [CH2]NCC(C)=O", "bond_dissociation_enthalpy_kj_per_mol": 338}
{"bond": "C-N", "radicals_formed": "CCC[NH] + [CH2]C(C)=O", "bond_dissociation_enthalpy_kj_per_mol": 321}
{"bond": "C-C", "radicals_formed": "[CH2]NCCC + acetyl radical, C[C]=O", "bond_dissociation_enthalpy_kj_per_mol": 318}
{"bond": "C-H", "radicals_formed": "CCCN[CH]C(C)=O + hydrogen atom, [H]", "bond_dissociation_enthalpy_kj_per_mol": 312}